Computed geometry (gas phase, Å, at the energy minimum):

CC(C)(C)[C@@H]1NC[C@@H](F)[C@@H]2NCNC[C@@]21C=O, C12H22FN3O

Rotational constants (GHz): 0.661, 0.433, 0.326

39
C12H22FN3O
C 1.12 -2.58 1.70
C 0.17 -1.40 1.51
C -1.25 -1.96 1.51
C 0.34 -0.46 2.71
C 0.51 -0.73 0.15
N 1.77 -0.00 0.26
C 2.37 0.26 -1.03
C 1.48 1.26 -1.74
F 2.00 1.48 -3.01
C 0.06 0.75 -1.88
N -0.77 1.77 -2.50
C -1.18 2.82 -1.56
N -1.82 2.37 -0.35
C -1.01 1.37 0.35
C -0.53 0.20 -0.52
C -1.69 -0.63 -1.02
O -2.86 -0.33 -0.95
H 1.02 -3.30 0.88
H 2.17 -2.28 1.76
H 0.88 -3.10 2.63
H -1.42 -2.52 2.44
H -2.01 -1.18 1.47
H -1.42 -2.65 0.69
H 0.16 -1.03 3.62
H 1.34 -0.04 2.76
H -0.37 0.37 2.69
H 0.63 -1.57 -0.56
H 2.42 -0.53 0.83
H 3.36 0.68 -0.90
H 2.44 -0.63 -1.67
H 1.51 2.22 -1.21
H 0.13 -0.09 -2.58
H -1.59 1.35 -2.92
H -1.85 3.49 -2.09
H -0.29 3.39 -1.29
H -2.71 1.94 -0.58
H -1.60 0.99 1.18
H -0.13 1.86 0.77
H -1.39 -1.57 -1.54

CC(C)(C)[C@@H]1NC[C@@H](F)[C@@H]2NCNC[C@]21C=O, C12H22FN3O

Rotational constants (GHz): 0.667, 0.429, 0.336

39
C12H22FN3O
C -2.10 0.77 2.42
C -0.98 1.14 1.44
C 0.24 1.60 2.23
C -1.52 2.32 0.61
C -0.70 -0.10 0.54
N -0.70 -1.31 1.34
C -0.76 -2.52 0.54
C 0.36 -2.61 -0.47
F 0.10 -3.66 -1.36
C 0.45 -1.34 -1.29
N 1.57 -1.41 -2.21
C 1.53 -0.28 -3.12
N 1.69 0.92 -2.33
C 0.60 1.12 -1.39
C 0.55 -0.07 -0.42
C 1.87 -0.08 0.35
O 2.18 -0.91 1.17
H -1.77 0.01 3.13
H -2.40 1.66 2.97
H -2.97 0.38 1.89
H 0.66 0.79 2.83
H 1.03 1.98 1.59
H -0.05 2.40 2.91
H -1.89 3.09 1.29
H -0.77 2.79 -0.02
H -2.35 2.01 -0.02
H -1.56 -0.18 -0.13
H 0.15 -1.35 1.90
H -0.75 -3.39 1.19
H -1.71 -2.53 -0.01
H 1.32 -2.82 0.00
H -0.51 -1.25 -1.84
H 1.52 -2.28 -2.72
H 0.59 -0.27 -3.69
H 2.36 -0.36 -3.82
H 1.78 1.73 -2.94
H 0.80 2.04 -0.85
H -0.38 1.21 -1.88
H 2.55 0.76 0.12

CC(C)(C)[C@@H]1NC[C@H](F)[C@@H]2NCNC[C@@]21C=O, C12H22FN3O

Rotational constants (GHz): 0.695, 0.432, 0.363

39
C12H22FN3O
C -0.45 -0.22 2.75
C -1.15 -0.83 1.53
C -0.71 -2.28 1.37
C -2.66 -0.82 1.81
C -0.93 0.02 0.24
N -1.51 -0.71 -0.88
C -1.62 0.10 -2.08
C -0.28 0.61 -2.54
F 0.47 -0.51 -2.94
C 0.44 1.36 -1.42
N 1.74 1.85 -1.87
C 2.80 0.87 -1.78
N 2.87 0.30 -0.43
C 1.64 -0.43 -0.09
C 0.50 0.59 -0.07
C 0.85 1.65 0.97
O 0.29 2.72 1.04
H -0.78 -0.76 3.64
H 0.63 -0.31 2.70
H -0.72 0.83 2.89
H 0.35 -2.38 1.13
H -1.29 -2.79 0.60
H -0.88 -2.81 2.31
H -3.21 -1.20 0.95
H -3.00 0.19 2.03
H -2.88 -1.45 2.68
H -1.55 0.92 0.36
H -0.96 -1.53 -1.09
H -2.07 -0.49 -2.88
H -2.28 0.95 -1.87
H -0.35 1.26 -3.41
H -0.19 2.24 -1.24
H 1.99 2.65 -1.30
H 3.74 1.36 -1.99
H 2.62 0.10 -2.54
H 3.67 -0.32 -0.36
H 1.42 -1.25 -0.78
H 1.78 -0.85 0.91
H 1.65 1.39 1.68

CC(C)(C)[C@@H]1NC[C@@]2(Cl)CCCN[C@@H]12, C11H21ClN2

Rotational constants (GHz): 0.929, 0.493, 0.412

35
C11H21ClN2
C -0.89 -1.27 -2.20
C -1.67 -0.81 -0.97
C -2.37 0.52 -1.28
C -2.72 -1.86 -0.62
C -0.70 -0.67 0.22
N -1.34 -0.22 1.45
C -0.24 0.30 2.26
C 0.67 1.06 1.29
Cl -0.08 2.69 1.01
C 2.12 1.24 1.72
C 2.98 1.49 0.49
C 2.93 0.27 -0.45
N 1.73 -0.56 -0.29
C 0.54 0.23 -0.02
H -0.16 -0.53 -2.52
H -1.58 -1.45 -3.02
H -0.35 -2.19 -1.99
H -2.96 0.41 -2.19
H -3.05 0.82 -0.49
H -1.66 1.33 -1.44
H -2.25 -2.83 -0.44
H -3.28 -1.58 0.28
H -3.43 -1.97 -1.45
H -0.30 -1.68 0.42
H -1.95 0.56 1.23
H 0.32 -0.55 2.66
H -0.59 0.91 3.09
H 2.44 0.32 2.22
H 2.19 2.05 2.44
H 2.61 2.38 -0.01
H 4.01 1.69 0.78
H 2.97 0.61 -1.49
H 3.79 -0.38 -0.29
H 1.87 -1.23 0.46
H 0.40 0.91 -0.86

CC(C)(C)[C@@H]1NC[C@@]2(Cl)CCCN[C@H]12, C11H21ClN2

Rotational constants (GHz): 0.993, 0.504, 0.441

35
C11H21ClN2
C 0.28 2.67 -1.96
C 0.80 1.45 -1.19
C 1.75 0.68 -2.11
C 1.54 1.94 0.04
C -0.42 0.56 -0.88
N -1.47 1.30 -0.15
C -2.23 0.37 0.69
C -1.14 -0.52 1.23
Cl -0.22 0.41 2.48
C -1.48 -1.87 1.82
C -0.20 -2.68 2.05
C 0.72 -2.69 0.82
N 0.98 -1.38 0.22
C -0.29 -0.74 -0.03
H 1.12 3.27 -2.31
H -0.30 2.37 -2.83
H -0.34 3.30 -1.32
H 1.24 0.39 -3.03
H 2.60 1.31 -2.38
H 2.12 -0.22 -1.63
H 2.05 1.14 0.57
H 0.86 2.43 0.73
H 2.30 2.66 -0.26
H -0.79 0.25 -1.86
H -2.07 1.82 -0.78
H -2.78 0.90 1.46
H -2.93 -0.26 0.12
H -2.04 -1.76 2.75
H -2.13 -2.39 1.10
H 0.34 -2.24 2.89
H -0.45 -3.70 2.32
H 1.67 -3.15 1.08
H 0.27 -3.31 0.04
H 1.51 -0.82 0.87
H -0.87 -1.49 -0.59

CC(C)(C)[C@@H]1NC[C@]2(Cl)CCCN[C@@H]12, C11H21ClN2

Rotational constants (GHz): 0.992, 0.478, 0.408

35
C11H21ClN2
C 1.89 -1.67 -0.69
C 1.60 -1.12 0.71
C 1.78 -2.25 1.73
C 2.57 0.01 1.04
C 0.15 -0.62 0.82
N -0.83 -1.72 0.57
C -1.85 -1.25 -0.37
C -1.80 0.26 -0.29
Cl -2.60 0.76 1.26
C -2.36 1.12 -1.41
C -1.92 2.57 -1.22
C -0.41 2.70 -0.97
N 0.12 1.83 0.09
C -0.29 0.47 -0.16
H 2.86 -2.16 -0.70
H 1.13 -2.40 -0.98
H 1.92 -0.88 -1.44
H 1.13 -3.09 1.50
H 1.56 -1.89 2.73
H 2.82 -2.59 1.72
H 3.59 -0.36 1.01
H 2.38 0.40 2.04
H 2.47 0.84 0.34
H 0.02 -0.23 1.84
H -1.27 -1.97 1.44
H -1.59 -1.54 -1.39
H -2.83 -1.66 -0.13
H -1.95 0.73 -2.35
H -3.44 1.04 -1.47
H -2.46 3.00 -0.37
H -2.19 3.16 -2.10
H 0.13 2.44 -1.89
H -0.16 3.73 -0.73
H -0.26 2.12 0.99
H 0.10 0.21 -1.16